## Calculated conformers (gas phase, atoms numbered as in the SMILES, hydrogens last, ±0.4 kJ/mol)

### CCCN(C=O)COC

conformer: shape | relative energy (kJ/mol)
1: C1-C2-C3-N4 -178°; C2-C3-N4-C5 81°; C3-N4-C5-O6 2°; C3-N4-C7-O8 68°; N4-C7-O8-C9 69° | 0.00
2: C1-C2-C3-N4 61°; C2-C3-N4-C5 81°; C3-N4-C5-O6 -4°; C3-N4-C7-O8 -66°; N4-C7-O8-C9 -67° | 1.57
3: C1-C2-C3-N4 66°; C2-C3-N4-C5 -98°; C3-N4-C5-O6 2°; C3-N4-C7-O8 -72°; N4-C7-O8-C9 -70° | 1.96
4: C1-C2-C3-N4 63°; C2-C3-N4-C5 -105°; C3-N4-C5-O6 6°; C3-N4-C7-O8 74°; N4-C7-O8-C9 -176° | 7.28
5: C1-C2-C3-N4 180°; C2-C3-N4-C5 -92°; C3-N4-C5-O6 3°; C3-N4-C7-O8 75°; N4-C7-O8-C9 -176° | 7.31

### CCCN(C=O)CP(C)C

1: C1-C2-C3-N4 -61°; C2-C3-N4-C5 105°; C3-N4-C5-O6 -179°; C3-N4-C7-P8 -78°; N4-C7-P8-C9 -180° | 0.00
2: C1-C2-C3-N4 61°; C2-C3-N4-C5 -115°; C3-N4-C5-O6 -176°; C3-N4-C7-P8 -90°; N4-C7-P8-C9 -74° | 1.36
3: C1-C2-C3-N4 -62°; C2-C3-N4-C5 112°; C3-N4-C5-O6 178°; C3-N4-C7-P8 90°; N4-C7-P8-C9 180° | 1.48
4: C1-C2-C3-N4 62°; C2-C3-N4-C5 -103°; C3-N4-C5-O6 0°; C3-N4-C7-P8 72°; N4-C7-P8-C9 176° | 3.91
5: C1-C2-C3-N4 176°; C2-C3-N4-C5 89°; C3-N4-C5-O6 -170°; C3-N4-C7-P8 -99°; N4-C7-P8-C9 49° | 4.13

### CCCN(C=O)CS(C)(=O)=O

1: C1-C2-C3-N4 -63°; C2-C3-N4-C5 102°; C3-N4-C5-O6 -180°; C3-N4-C7-S8 -87°; N4-C7-S8-C9 -68° | 0.00
2: C1-C2-C3-N4 179°; C2-C3-N4-C5 100°; C3-N4-C5-O6 -180°; C3-N4-C7-S8 -87°; N4-C7-S8-C9 -65° | 1.11
3: C1-C2-C3-N4 62°; C2-C3-N4-C5 -111°; C3-N4-C5-O6 -175°; C3-N4-C7-S8 -102°; N4-C7-S8-C9 -69° | 3.73
4: C1-C2-C3-N4 60°; C2-C3-N4-C5 84°; C3-N4-C5-O6 179°; C3-N4-C7-S8 -84°; N4-C7-S8-C9 -67° | 4.32
5: C1-C2-C3-N4 -179°; C2-C3-N4-C5 -71°; C3-N4-C5-O6 177°; C3-N4-C7-S8 -83°; N4-C7-S8-C9 -61° | 5.49

### CCCN(C=O)CSC

1: C1-C2-C3-N4 62°; C2-C3-N4-C5 -110°; C3-N4-C5-O6 -178°; C3-N4-C7-S8 69°; N4-C7-S8-C9 66° | 0.00
2: C1-C2-C3-N4 -180°; C2-C3-N4-C5 -92°; C3-N4-C5-O6 0°; C3-N4-C7-S8 71°; N4-C7-S8-C9 63° | 2.54
3: C1-C2-C3-N4 60°; C2-C3-N4-C5 -112°; C3-N4-C5-O6 -179°; C3-N4-C7-S8 -86°; N4-C7-S8-C9 -70° | 2.95
4: C1-C2-C3-N4 178°; C2-C3-N4-C5 -76°; C3-N4-C5-O6 -1°; C3-N4-C7-S8 -67°; N4-C7-S8-C9 -62° | 3.09
5: C1-C2-C3-N4 -61°; C2-C3-N4-C5 -82°; C3-N4-C5-O6 3°; C3-N4-C7-S8 68°; N4-C7-S8-C9 63° | 3.63

### CCCN(C=O)Cc1ccc(C)cc1

1: C1-C2-C3-N4 60°; C2-C3-N4-C5 -110°; C3-N4-C5-O6 179°; C3-N4-C7-C8 -88°; N4-C7-C8-C9 -64° | 0.00
2: C1-C2-C3-N4 -58°; C2-C3-N4-C5 119°; C3-N4-C5-O6 175°; C3-N4-C7-C8 -67°; N4-C7-C8-C9 -68° | 0.05
3: C1-C2-C3-N4 -58°; C2-C3-N4-C5 122°; C3-N4-C5-O6 177°; C3-N4-C7-C8 -58°; N4-C7-C8-C9 -59° | 0.08
4: C1-C2-C3-N4 62°; C2-C3-N4-C5 -112°; C3-N4-C5-O6 -176°; C3-N4-C7-C8 73°; N4-C7-C8-C9 -109° | 0.35
5: C1-C2-C3-N4 -178°; C2-C3-N4-C5 -112°; C3-N4-C5-O6 -174°; C3-N4-C7-C8 71°; N4-C7-C8-C9 69° | 1.63

### CCCN(C=O)Cc1ccco1

1: C1-C2-C3-N4 57°; C2-C3-N4-C5 -110°; C3-N4-C5-O6 176°; C3-N4-C7-C8 -95°; N4-C7-C8-C9 -77° | 0.00
2: C1-C2-C3-N4 59°; C2-C3-N4-C5 -113°; C3-N4-C5-O6 176°; C3-N4-C7-C8 49°; N4-C7-C8-C9 -118° | 2.77
3: C1-C2-C3-N4 -61°; C2-C3-N4-C5 117°; C3-N4-C5-O6 175°; C3-N4-C7-C8 -79°; N4-C7-C8-C9 -94° | 3.04
4: C1-C2-C3-N4 -179°; C2-C3-N4-C5 -114°; C3-N4-C5-O6 -174°; C3-N4-C7-C8 80°; N4-C7-C8-C9 91° | 4.24
5: C1-C2-C3-N4 -180°; C2-C3-N4-C5 -84°; C3-N4-C5-O6 170°; C3-N4-C7-C8 -74°; N4-C7-C8-C9 -77° | 4.85